## Bond dissociation enthalpy by substituent (computed, gas phase, 298.15 K, machine-learned potential, ±0.5 kcal/mol)

substituent	molecule	product	bond dissociation enthalpy (kcal/mol)
methylthio	CSCNCC(C)(C)C	CS[CH]NCC(C)(C)C + [H]	89.2
ethyl	CCCNCC(C)(C)C	CC[CH]NCC(C)(C)C + [H]	91.7
ethynyl	C#CCNCC(C)(C)C	C#C[CH]NCC(C)(C)C + [H]	81.4
mercapto	CC(C)(C)CNCS	CC(C)(C)CN[CH]S + [H]	89.8
benzyl	CC(C)(C)CNCCc1ccccc1	CC(C)(C)CN[CH]Cc1ccccc1 + [H]	91.3
carboxy	CC(C)(C)CNCC(=O)O	CC(C)(C)CN[CH]C(=O)O + [H]	79.6
tert-butyl	CC(C)(C)CNCC(C)(C)C	CC(C)(C)[CH]NCC(C)(C)C + [H]	92.3
H	CNCC(C)(C)C	[CH2]NCC(C)(C)C + [H]	92.3
phenyl	CC(C)(C)CNCc1ccccc1	CC(C)(C)CN[CH]c1ccccc1 + [H]	80.1
dimethylamino	CN(C)CNCC(C)(C)C	CN(C)[CH]NCC(C)(C)C + [H]	92.2
carbamoyl	CC(C)(C)CNCC(N)=O	CC(C)(C)CN[CH]C(N)=O + [H]	86.0
vinyl	C=CCNCC(C)(C)C	C=C[CH]NCC(C)(C)C + [H]	76.6